# Vibrations, calculated (gas phase, harmonic)

## CC(=O)NC1CCCC1 (acetamidocyclopentane), C7H13NO

Harmonic vibrations (cm^-1): 30, 43, 48, 84, 119, 230, 328, 364, 394, 464, 541, 621, 636, 671, 776, 827, 898, 913, 942, 966, 985, 1004, 1015, 1059, 1064, 1132, 1158, 1210, 1219, 1234, 1273, 1276, 1307, 1329, 1331, 1346, 1358, 1400, 1413, 1479, 1491, 1496, 1501, 1503, 1526, 1549, 1744, 3024, 3032, 3057, 3058, 3069, 3071, 3098, 3108, 3119, 3126, 3138, 3152, 3650
Zero-point energy: 514.4 kJ/mol
Entropy at 298.15 K (vibrations below 60 cm^-1 counted as 60): 416.2 J/(mol K)
Rotational constants (GHz): 4.051, 0.865, 0.784

## CS(=O)(=O)[C@H]1CCCC[C@@H](CCN)N1, C9H20N2O2S

Harmonic vibrations (cm^-1): 31, 42, 56, 97, 122, 150, 161, 176, 189, 222, 242, 273, 289, 307, 330, 350, 373, 388, 466, 484, 501, 527, 537, 552, 718, 748, 775, 797, 817, 854, 884, 895, 904, 931, 963, 972, 988, 1012, 1032, 1034, 1062, 1092, 1108, 1119, 1136, 1168, 1172, 1200, 1211, 1244, 1255, 1267, 1284, 1312, 1325, 1330, 1341, 1346, 1362, 1376, 1381, 1391, 1400, 1405, 1422, 1428, 1452, 1460, 1474, 1481, 1492, 1499, 1506, 1508, 1517, 1659, 2995, 3002, 3018, 3020, 3030, 3044, 3048, 3053, 3066, 3068, 3070, 3073, 3080, 3096, 3104, 3168, 3197, 3496, 3519, 3582
Zero-point energy: 790.2 kJ/mol
Entropy at 298.15 K (vibrations below 60 cm^-1 counted as 60): 519.0 J/(mol K)
Rotational constants (GHz): 0.712, 0.516, 0.339

## CC(=O)C/C=N/C(=O)CS, C6H9NO2S

Harmonic vibrations (cm^-1): 41, 45, 73, 91, 103, 109, 163, 235, 265, 315, 347, 413, 457, 492, 591, 599, 693, 768, 800, 820, 851, 914, 952, 974, 1023, 1045, 1118, 1157, 1193, 1232, 1261, 1274, 1343, 1401, 1409, 1452, 1459, 1473, 1486, 1727, 1771, 1776, 2682, 3045, 3050, 3076, 3090, 3104, 3118, 3161, 3168
Zero-point energy: 378.0 kJ/mol
Entropy at 298.15 K (vibrations below 60 cm^-1 counted as 60): 455.6 J/(mol K)
Rotational constants (GHz): 1.880, 0.639, 0.502

## C1CC(CCC2CC2)C1, C9H16

Harmonic vibrations (cm^-1): 55, 60, 96, 132, 182, 239, 303, 371, 423, 461, 629, 762, 772, 780, 793, 824, 845, 908, 918, 936, 943, 967, 984, 1001, 1035, 1044, 1069, 1073, 1124, 1137, 1145, 1192, 1202, 1206, 1227, 1235, 1255, 1261, 1268, 1272, 1288, 1301, 1332, 1367, 1404, 1431, 1472, 1482, 1485, 1490, 1501, 1518, 1519, 3007, 3014, 3029, 3042, 3046, 3052, 3064, 3066, 3109, 3112, 3129, 3138, 3144, 3149, 3225, 3238
Zero-point energy: 605.8 kJ/mol
Entropy at 298.15 K (vibrations below 60 cm^-1 counted as 60): 405.7 J/(mol K)
Rotational constants (GHz): 4.930, 0.633, 0.616

## CO[C@H]1Cc2[nH]cnc2CCC[C@H]1S(=O)(=O)NP(C)C, C12H22N3O3PS

Harmonic vibrations (cm^-1): 28, 31, 46, 60, 75, 90, 112, 136, 157, 173, 179, 191, 202, 210, 220, 231, 246, 267, 283, 301, 313, 318, 360, 364, 398, 412, 415, 447, 483, 507, 514, 554, 591, 638, 655, 673, 683, 723, 727, 747, 774, 802, 811, 823, 837, 866, 881, 886, 906, 926, 938, 956, 977, 979, 1000, 1050, 1059, 1085, 1114, 1120, 1148, 1155, 1168, 1170, 1186, 1218, 1235, 1241, 1264, 1270, 1295, 1308, 1313, 1324, 1327, 1330, 1338, 1369, 1381, 1388, 1392, 1398, 1402, 1419, 1457, 1470, 1476, 1480, 1482, 1485, 1485, 1489, 1494, 1503, 1506, 1516, 1526, 1644, 3014, 3024, 3032, 3033, 3034, 3037, 3044, 3048, 3058, 3080, 3080, 3098, 3099, 3101, 3119, 3124, 3141, 3143, 3144, 3262, 3559, 3668
Zero-point energy: 918.4 kJ/mol
Entropy at 298.15 K (vibrations below 60 cm^-1 counted as 60): 627.7 J/(mol K)
Rotational constants (GHz): 0.544, 0.184, 0.166

## CO[C@H]1Cc2[nH]cnc2CCC[C@@H]1S(=O)(=O)NP(C)C, C12H22N3O3PS

Harmonic vibrations (cm^-1): 28, 38, 44, 56, 79, 92, 97, 136, 159, 180, 187, 194, 199, 210, 214, 230, 250, 269, 273, 298, 322, 326, 365, 367, 394, 412, 431, 452, 490, 506, 507, 533, 555, 647, 651, 676, 696, 728, 732, 769, 778, 784, 818, 820, 835, 859, 878, 890, 896, 943, 953, 958, 973, 984, 1004, 1044, 1078, 1088, 1105, 1115, 1126, 1151, 1166, 1185, 1187, 1217, 1230, 1246, 1257, 1266, 1294, 1304, 1306, 1313, 1329, 1329, 1340, 1366, 1370, 1386, 1396, 1401, 1401, 1419, 1456, 1468, 1472, 1476, 1482, 1483, 1484, 1486, 1494, 1496, 1503, 1516, 1526, 1642, 3009, 3028, 3028, 3032, 3032, 3036, 3042, 3045, 3061, 3082, 3084, 3090, 3105, 3108, 3119, 3123, 3127, 3138, 3143, 3261, 3530, 3669
Zero-point energy: 917.9 kJ/mol
Entropy at 298.15 K (vibrations below 60 cm^-1 counted as 60): 627.6 J/(mol K)
Rotational constants (GHz): 0.525, 0.181, 0.167